**Conformers of COC(=O)c1c(NO)ccc([C@@H](CO)OC)c1CN, computed (isolated molecules, atoms numbered as in the SMILES, hydrogens last, from a machine-learned potential, ±0.1 kcal/mol)**

conformer,shape,energy above the lowest (kcal/mol)
1,C1-O2-C3-O4 2°; O2-C3-C5-C6 -134°; C5-C6-N7-O8 -164°; C6-N7-O8-H24 -121°; C10-C11-C12-C13 -81°; hydrogen bond N7-H···O4 2.08 Å,0.00
2,C1-O2-C3-O4 -2°; O2-C3-C5-C6 125°; C5-C6-N7-O8 166°; C6-N7-O8-H24 122°; C10-C11-C12-C13 -88°; hydrogen bond N7-H···O4 2.14 Å,2.49
3,C1-O2-C3-O4 -2°; O2-C3-C5-C6 133°; C5-C6-N7-O8 164°; C6-N7-O8-H24 121°; C10-C11-C12-C13 -21°; hydrogen bond N7-H···O4 2.08 Å; hydrogen bond O14-H···O15 2.20 Å,3.39
4,C1-O2-C3-O4 0°; O2-C3-C5-C6 -41°; C5-C6-N7-O8 -143°; C6-N7-O8-H24 -123°; C10-C11-C12-C13 -69°; hydrogen bond N19-H···O14 2.19 Å,4.93
5,C1-O2-C3-O4 -2°; O2-C3-C5-C6 -54°; C5-C6-N7-O8 167°; C6-N7-O8-H24 119°; C10-C11-C12-C13 98°; hydrogen bond N19-H···O4 2.29 Å,5.80